**Geometry (computed, isolated molecules, Å, at the energy minimum)**

27
C11H13O2P
O 0.8605 2.1961 -0.0886
C 0.1005 1.3682 0.3749
H 4.1113 -0.3346 -0.7086
H -4.0950 -0.6613 0.1784
H -1.8446 -0.4342 1.1377
H -4.8133 0.8103 -1.6724
H 2.9723 -2.9303 0.9759
H -0.1899 0.4375 2.3144
C 2.5017 -2.8935 -0.0055
C -3.4215 0.0890 -0.2095
C -2.1490 0.2235 0.3357
H 3.2164 -3.2031 -0.7663
C -1.2748 1.1896 -0.1656
H 1.6593 -3.5812 -0.0174
C -3.8235 0.9159 -1.2514
H 3.0352 0.8872 -0.0320
C -1.6831 2.0150 -1.2169
C 0.8119 -0.9625 1.0685
H 3.7227 -0.3795 1.0198
C -2.9518 1.8792 -1.7562
H -0.9885 2.7521 -1.5930
P 1.8922 -1.2183 -0.4123
O 0.2573 -1.8947 1.6137
C 3.3279 -0.1597 0.0279
C 0.5511 0.4734 1.5178
H 1.4792 0.8967 1.9001
H -3.2645 2.5190 -2.5690

Structure: CP(C)C(=O)CC(=O)c1ccccc1

18
C5H7NO5
C -0.1649 1.7155 0.4289
C -1.0458 0.8223 -0.3941
N 1.5284 -2.1701 1.8985
H -0.3799 2.5412 -1.6226
O -0.7130 -2.2428 -0.0509
H 0.4778 0.2360 -1.7866
O 1.7885 -2.4631 0.4621
O 1.3702 -1.3606 -0.3040
C -0.9352 2.2792 -0.7339
H -0.4907 1.9651 1.4261
O 1.0354 -1.1199 2.1532
H 0.9028 1.5973 0.3156
H -1.0973 -0.5228 -2.0787
C -0.0097 -1.3999 -0.5067
C -0.4017 -0.1926 -1.3083
O 1.8859 -3.0894 2.5619
H -1.7834 2.9119 -0.5249
H -1.9673 0.4928 0.0642

Structure: O=C(CC1CC1)OO[N+](=O)[O-]

24
C8H13NO2
H -0.6134 1.1289 -2.8157
C 1.9152 -1.0924 1.1794
H -0.5988 2.5770 1.8348
H -0.6928 -2.5543 -0.0131
C -1.0542 -0.5379 -0.6618
H 0.7723 -0.4809 -1.7748
H -2.1133 -0.7132 -0.8618
C -0.9387 0.8699 -0.1222
H -0.4908 -0.0736 -3.9021
H 3.9858 -1.4715 1.0722
C 3.2887 -0.8142 1.5881
H -0.3724 -1.7202 -2.2892
C -0.5966 -1.5498 0.4022
C -1.6220 2.3392 1.5560
N -0.8723 0.1679 -2.9981
O -1.6877 1.0313 0.9790
H 3.4113 -0.9616 2.6595
H -1.2617 -1.4907 1.2626
C 0.7820 -1.3248 0.8374
O -0.2691 1.7520 -0.5996
H -2.2606 2.3047 2.4309
H 3.5552 0.2148 1.3539
C -0.2860 -0.6823 -1.9650
H -1.9799 3.0815 0.8473

Structure: CC#CC[C@H](CN)C(=O)OC

34
C10H15N5O4
H -1.1798 -1.4310 1.4809
C 0.4356 -0.0646 -0.3311
H 1.7084 0.5859 1.7858
N -1.7746 -0.9200 -1.0154
H 0.0876 2.2006 2.7649
N 0.8920 -0.5932 -3.5062
H -2.7368 0.7102 -0.0192
O 2.1036 -0.6886 -3.6010
N 0.8020 0.2839 2.1240
H 1.7864 -0.9228 3.4828
H 1.1229 -1.8448 2.1241
N 1.1284 -1.9478 -1.4665
H 3.2850 2.1282 -1.3561
N -0.4017 2.6165 1.9914
O 0.1588 -0.0307 -4.2992
H -0.7413 0.6918 -2.0047
C 1.5363 0.8240 -0.7388
O 0.9390 -1.3906 -0.1536
C -1.4386 -0.3866 1.3167
H 2.0608 -1.6489 -1.7539
C -0.5489 1.8856 0.8709
C 0.1874 -1.2673 -2.3385
C -2.4114 -0.3189 0.1531
C 0.9448 -1.0076 2.7986
C -0.5707 -0.2465 -1.4790
H -0.4957 -1.9588 -2.8241
H -3.2877 -0.9209 0.3892
H -0.6311 3.5922 1.9611
H 0.0601 -1.2130 3.3965
C -0.1555 0.3999 1.0267
H -2.4307 -0.9625 -1.7842
H -1.8941 0.0092 2.2258
C 2.4728 1.5146 -1.0521
O -1.0135 2.3226 -0.1689

Structure: C#C[C@]12ON[C@H]([N+](=O)[O-])[C@H]1NCC[C@]2(NC)C(N)=O

34
C10H15N5O4
H -0.3117 0.6566 2.0872
N -0.5108 -0.5341 -2.2103
H 0.0338 2.0411 -2.0729
C 0.7004 2.2888 -0.0329
O -2.1904 1.2566 0.3945
H 1.4139 1.0380 -1.5985
C -1.1531 -1.8477 -2.1601
C -1.8749 0.8657 -0.7159
N 2.6784 -0.0529 2.6462
C -0.4901 0.2650 -0.9946
N -2.6522 0.9933 -1.8093
H 0.9598 -1.1366 2.9990
H -0.2373 2.7317 0.3176
C 0.4576 1.4449 -1.2650
H 0.4427 -0.6453 -2.5272
H -0.6475 -2.5542 -1.5011
N 1.3424 1.4536 0.9747
H -2.1825 -1.7407 -1.8238
H -3.5447 1.4411 -1.7206
H -2.3123 0.6456 -2.6885
O 3.7543 -0.4115 2.2066
H 1.6054 2.0175 1.7725
O 2.5097 0.7782 3.5239
H -1.1654 -2.2535 -3.1699
O 1.1412 -1.2261 -0.1309
C -1.8538 -2.1405 1.3224
H 2.7001 -1.7060 0.9387
C 1.4155 -0.6990 2.1146
H 1.3895 3.0958 -0.2772
C -1.0379 -1.4132 0.8166
N 1.6986 -1.7204 1.1208
C 0.5142 0.3576 1.4426
C -0.0117 -0.5042 0.2711
H -2.5813 -2.7852 1.7501

Structure: C#C[C@]12ON[C@@H]([N+](=O)[O-])[C@H]1NCC[C@]2(NC)C(N)=O

26
C13H11FO
C 0.6866 0.6849 1.1546
C 0.6235 -4.3583 0.3000
O -0.3110 4.0062 0.1455
C 0.2571 -2.2923 1.4283
C -1.0362 4.6325 -0.8943
H 0.5660 -1.8222 -1.9063
H 0.0729 -1.7463 2.3433
C -0.7702 1.8563 -0.9003
F 0.7811 -5.6926 0.3424
H -0.9964 5.6968 -0.6885
C 0.5260 2.0576 1.1208
H -1.3496 2.2880 -1.7014
H 0.3806 -4.2106 2.4165
H -0.5835 4.4324 -1.8668
C 0.5073 -2.3381 -0.9579
C -0.5998 0.4738 -0.8503
H 1.2752 0.2412 1.9464
C 0.6697 -3.7177 -0.9242
H -1.0662 -0.1363 -1.6123
C -0.2056 2.6525 0.0914
H -2.0765 4.3027 -0.9040
C 0.2982 -1.6038 0.2127
H 0.8396 -4.2910 -1.8234
C 0.4205 -3.6710 1.4821
H 0.9650 2.6922 1.8772
C 0.1255 -0.1369 0.1685

Structure: COc1ccc(-c2ccc(F)cc2)cc1